## Calculated bonds broken and formed (isolated molecules, 298.15 K, bond dissociation enthalpies in kcal/mol, ±0.5 kcal/mol)

CC(O)=CCCl + hydrogen peroxide (OO) -> CC(O)=C(O)CCl + water (O); broken C-H in CC(O)=CCCl 112.1, O-O in hydrogen peroxide (OO) 50.1; formed C-O in CC(O)=C(O)CCl 110.3, H-O in water (O) 118.6; ΔH 162.2 - 228.9 = -66.7 kcal/mol